**Molecules in contact (calculated, isolated molecules, best geometry found, against the relaxed molecules far apart, ±0.1 kcal/mol)**

pair                                       energy gained on contact (kcal/mol)
C (methane) with O=C=O (carbon dioxide)    1.0
CN(C)C (trimethylamine) with CC (ethane)   1.8
CC(C)C1=CC1 with CO (methanol)             4.0
C=C/C=C/Cl with Cc1ccccc1 (toluene)        4.5
Br[C@@H]1C=N1 with ClC(Cl)Cl (chloroform)  5.0
C=C/C=C/O with C#N (hydrogen cyanide)      5.7
C[C@@H](N)C=O with C1CO1 (ethylene oxide)  5.8
C[S@@](=O)/C=C/Br with CO (methanol)       8.0

8
C and O=C=O, energy gained on contact 1.0 kcal/mol
C 0.1343 -0.3280 1.2051
H 0.2135 -0.6744 2.2310
H 0.9366 -0.7636 0.6161
H -0.8264 -0.6292 0.7972
H 0.2185 0.7550 1.1837
O 0.8476 0.9858 -1.9854
C -0.2254 0.5465 -2.0100
O -1.2987 0.1079 -2.0377

21
CN(C)C and CC, energy gained on contact 1.8 kcal/mol
C 1.7637 1.3027 -0.7364
N 0.5931 0.9059 0.0213
C -0.6150 1.2845 -0.6843
C 0.6168 1.5131 1.3374
H 1.8137 2.3936 -0.8846
H 1.7474 0.8249 -1.7148
H 2.6648 0.9872 -0.2132
H -0.6282 0.8159 -1.6671
H -1.4883 0.9449 -0.1285
H -0.6934 2.3753 -0.8198
H 0.6067 2.6140 1.2884
H -0.2526 1.1897 1.9086
H 1.5141 1.2021 1.8699
C -0.7470 -2.4198 -0.6669
C -1.1677 -2.1718 0.7741
H -1.2008 -1.6917 -1.3380
H 0.3328 -2.3345 -0.7752
H -1.0449 -3.4121 -1.0036
H -0.7385 -2.9171 1.4428
H -2.2508 -2.2142 0.8845
H -0.8259 -1.1926 1.1053

22
CC(C)C1=CC1 and CO, energy gained on contact 4.0 kcal/mol
C -1.9322 1.1150 -1.6338
C -1.0624 0.1533 -0.8255
C -1.9004 -0.8454 -0.0375
C -0.1704 0.9226 0.0725
C 0.2729 1.2184 1.2557
C 0.8580 2.0232 0.1199
H -1.3219 1.8291 -2.1848
H -2.5967 1.6719 -0.9727
H -2.5441 0.5619 -2.3451
H -0.4193 -0.3932 -1.5219
H -2.5257 -0.3234 0.6878
H -1.2681 -1.5541 0.4951
H -2.5520 -1.4061 -0.7068
H 0.2556 1.0774 2.3203
H 1.8724 1.8221 -0.2125
H 0.5389 3.0519 -0.0196
C 2.7300 -1.9857 0.9881
O 1.4029 -1.8595 0.5106
H 3.0587 -2.9944 0.7551
H 3.4070 -1.2804 0.5020
H 2.7889 -1.8438 2.0692
H 1.1079 -0.9608 0.6839